Geometry and vibrations (computed, isolated molecules, Å, at the energy minimum):

O=C(/C=C(/O)F)CCO, C5H7FO3:

16
C5H7FO3
C 0.532 -0.118 -0.434
C 0.006 -0.073 0.983
H -2.039 0.193 -3.394
O 1.728 -0.242 -0.653
F -2.406 0.231 -0.434
C -0.379 -0.009 -1.578
C -1.708 0.149 -1.545
H -0.477 0.893 1.145
H -0.772 -0.831 1.099
H 0.094 -0.060 -2.548
H 1.585 -1.253 1.839
H 2.512 0.675 1.122
O 2.070 0.756 1.972
O -2.541 0.250 -2.577
C 1.111 -0.281 2.002
H 0.683 -0.279 3.002

Harmonic vibrations (cm^-1): 55, 75, 146, 168, 179, 259, 310, 400, 427, 448, 534, 557, 626, 676, 696, 782, 817, 902, 958, 984, 1068, 1106, 1193, 1203, 1232, 1265, 1284, 1401, 1410, 1432, 1446, 1463, 1511, 1708, 1726, 3032, 3047, 3093, 3108, 3201, 3802, 3837
Zero-point energy: 76.6 kcal/mol
Entropy at 298.15 K (vibrations below 60 cm^-1 counted as 60): 397.4 J/(mol K)
Rotational constants (GHz): 3.822, 0.819, 0.703

O=C(/C=C(\O)F)CCO, C5H7FO3:

16
C5H7FO3
F 3.557 -1.332 -0.826
O -2.389 1.338 -0.358
C 2.276 -1.064 -0.900
H -2.356 -0.372 0.811
O -0.383 -0.528 -1.081
H -0.201 0.250 1.962
H -0.105 1.686 0.958
C -0.479 0.659 0.988
H 2.190 -0.031 0.945
H -2.043 0.826 -1.095
C 1.643 -0.372 0.083
O 1.728 -1.525 -1.976
C 0.240 -0.122 -0.079
H -2.449 1.178 1.647
H 0.758 -1.248 -1.892
C -1.987 0.657 0.812

Harmonic vibrations (cm^-1): 34, 113, 144, 191, 204, 286, 334, 438, 454, 522, 567, 612, 706, 720, 778, 885, 909, 990, 999, 1002, 1071, 1105, 1130, 1212, 1248, 1300, 1356, 1400, 1413, 1434, 1449, 1504, 1513, 1639, 1710, 2886, 3028, 3039, 3085, 3110, 3256, 3807
Zero-point energy: 76.6 kcal/mol
Entropy at 298.15 K (vibrations below 60 cm^-1 counted as 60): 386.2 J/(mol K)
Rotational constants (GHz): 4.816, 0.761, 0.678

O=C(/C=C(\O)F)Cc1ccc(C(F)(F)F)cc1, C11H8F4O2:

25
C11H8F4O2
H 3.007 1.214 -0.978
H -2.933 -1.567 2.304
C -0.313 1.456 -1.624
F -1.039 -1.234 4.607
C 1.033 1.813 -1.556
H -1.763 -0.066 -1.209
C 1.549 -0.310 -0.562
C -0.607 -1.635 2.354
C 0.211 -0.681 -0.629
H 0.455 -1.631 2.524
H 0.612 -2.623 0.179
H 2.277 -0.998 -0.153
C -1.178 -1.840 1.056
C -1.471 -1.429 3.384
C -0.719 0.215 -1.162
F 2.770 3.289 -2.152
F 1.037 4.135 -1.195
H -0.800 -2.559 -0.893
F 0.912 3.457 -3.231
C 1.965 0.935 -1.025
O -2.758 -1.405 3.294
H -1.033 2.145 -2.041
C 1.444 3.173 -2.035
C -0.249 -2.027 -0.120
O -2.408 -1.831 0.865

Harmonic vibrations (cm^-1): 3, 16, 26, 41, 84, 142, 167, 197, 217, 230, 308, 335, 359, 404, 414, 422, 441, 506, 560, 585, 589, 605, 643, 667, 714, 728, 755, 770, 801, 838, 858, 880, 935, 972, 979, 996, 1012, 1024, 1039, 1091, 1118, 1138, 1179, 1202, 1207, 1211, 1224, 1302, 1318, 1337, 1351, 1360, 1382, 1450, 1482, 1505, 1558, 1630, 1648, 1668, 1710, 2793, 3067, 3127, 3182, 3187, 3206, 3218, 3256
Zero-point energy: 109.2 kcal/mol
Entropy at 298.15 K (vibrations below 60 cm^-1 counted as 60): 512.7 J/(mol K)
Rotational constants (GHz): 0.985, 0.182, 0.175

O=C(/C=C(/O)F)Cc1ccc([N+](=O)[O-])cc1, C10H8FNO4:

24
C10H8FNO4
H 1.097 3.104 -0.387
C -0.982 -0.937 -1.475
H -1.080 -0.743 -2.542
C 1.289 -0.756 -0.374
H -3.183 -1.707 2.791
H 3.218 -0.476 0.560
C 1.132 2.027 -0.394
C -2.039 -1.796 1.302
C -2.296 -0.503 -0.850
O 4.312 1.570 1.112
C 0.162 -0.131 -0.906
F -0.935 -2.430 0.969
O -2.385 -2.173 2.529
H -3.581 -0.482 0.879
C -2.674 -0.931 0.502
C 2.237 1.372 0.129
O -3.031 0.260 -1.452
C 0.096 1.265 -0.914
N 3.334 2.170 0.689
O 3.203 3.385 0.700
H 1.346 -1.835 -0.363
H -0.776 1.755 -1.327
C 2.339 -0.009 0.145
H -0.802 -1.999 -1.324

Harmonic vibrations (cm^-1): 21, 33, 52, 69, 79, 116, 161, 181, 228, 279, 326, 364, 383, 406, 419, 432, 490, 529, 554, 613, 640, 643, 672, 692, 725, 758, 813, 840, 850, 857, 873, 897, 969, 979, 991, 1004, 1037, 1120, 1134, 1162, 1200, 1201, 1220, 1269, 1301, 1313, 1341, 1353, 1387, 1448, 1458, 1486, 1535, 1585, 1648, 1655, 1716, 1725, 3076, 3138, 3189, 3196, 3200, 3234, 3234, 3834
Zero-point energy: 107.7 kcal/mol
Entropy at 298.15 K (vibrations below 60 cm^-1 counted as 60): 503.2 J/(mol K)
Rotational constants (GHz): 0.955, 0.276, 0.245

O=C(/C=C(/O)F)Cc1cccs1, C8H7FO2S:

19
C8H7FO2S
C -0.565 -0.033 -2.192
O 1.508 -0.528 -3.187
S -1.509 -0.904 1.687
O -2.672 0.464 -1.367
C -0.281 -1.541 2.696
H 1.792 -1.102 3.099
C -0.937 1.283 0.026
H -1.767 1.870 0.416
C 0.894 -0.862 2.552
H 2.433 -0.329 -3.019
C -1.470 0.573 -1.209
C -0.453 0.298 1.049
C 0.793 0.193 1.603
H -0.119 1.954 -0.225
F 1.508 0.745 -1.388
H 1.606 0.853 1.340
H -0.491 -2.378 3.339
H -1.036 -0.612 -2.971
C 0.765 0.056 -2.250

Harmonic vibrations (cm^-1): 24, 41, 73, 91, 154, 164, 243, 258, 292, 374, 427, 486, 526, 569, 579, 627, 653, 663, 710, 740, 776, 827, 845, 867, 878, 913, 954, 966, 1061, 1096, 1136, 1196, 1202, 1261, 1275, 1308, 1328, 1397, 1416, 1479, 1483, 1578, 1720, 1764, 3075, 3134, 3211, 3225, 3226, 3255, 3832
Zero-point energy: 84.9 kcal/mol
Entropy at 298.15 K (vibrations below 60 cm^-1 counted as 60): 447.9 J/(mol K)
Rotational constants (GHz): 1.247, 0.597, 0.470

O=C(/C=C(\O)F)Cc1cccs1, C8H7FO2S:

19
C8H7FO2S
C 0.490 -1.404 0.704
C -1.451 -2.633 0.088
H 2.249 -0.264 0.933
O 1.126 -2.453 0.913
C 0.432 2.492 -1.925
F -2.698 -2.744 -0.306
C -0.061 2.082 0.300
S 1.318 1.066 -1.588
C 0.773 1.029 0.043
H 0.062 -3.523 0.573
O -0.879 -3.775 0.272
C 1.177 -0.077 0.963
H -0.872 3.811 -0.827
H -0.514 2.246 1.267
H 0.474 2.936 -2.904
C -0.875 -1.415 0.267
C -0.257 2.925 -0.829
H -1.424 -0.511 0.070
H 0.928 0.212 1.987

Harmonic vibrations (cm^-1): 16, 36, 58, 136, 196, 202, 257, 286, 388, 445, 480, 539, 580, 583, 631, 683, 713, 722, 743, 769, 787, 846, 871, 916, 931, 963, 1007, 1031, 1060, 1098, 1137, 1174, 1218, 1284, 1310, 1318, 1371, 1397, 1459, 1482, 1502, 1581, 1646, 1709, 2771, 3050, 3112, 3205, 3225, 3256, 3260
Zero-point energy: 85.0 kcal/mol
Entropy at 298.15 K (vibrations below 60 cm^-1 counted as 60): 435.6 J/(mol K)
Rotational constants (GHz): 1.544, 0.445, 0.401